One bond to hydrogen stretched or pressed, calculated positions (Å) and forces (eV/Å, ±0.009). Atoms in the order of the SMILES, hydrogens last

| molecule | bond | relaxed length (Å) | length (Å) | force on H, away from its neighbour (eV/Å) | energy above the relaxed shape (eV) |
| --- | --- | --- | --- | --- | --- |
| COCCOCOCC(=O)OC | C1–H14 | 1.097 | 1.009 | 3.503 | 0.138 |

## COCCOCOCC(=O)OC

{"atoms": ["C", "O", "C", "C", "O", "C", "O", "C", "C", "O", "O", "C", "H", "H", "H", "H", "H", "H", "H", "H", "H", "H", "H", "H", "H", "H"],
 "positions": [[0.452, -0.531, 3.852], [-0.597, -0.347, 2.934], [-0.259, -0.838, 1.658], [-1.416, -0.543, 0.738], [-1.109, -1.146, -0.516], [-2.019, -0.812, -1.513], [-1.863, 0.497, -1.998], [-0.626, 0.691, -2.627], [0.483, 1.078, -1.668], [0.341, 1.621, -0.606], [1.676, 0.782, -2.207], [2.797, 1.19, -1.416], [1.357, -0.009, 3.526], [0.67, -1.51, 3.964], [0.128, -0.125, 4.805], [-0.074, -1.917, 1.694], [0.643, -0.344, 1.281], [-2.337, -0.976, 1.139], [-1.537, 0.534, 0.625], [-3.047, -0.862, -1.149], [-1.855, -1.531, -2.319], [-0.743, 1.518, -3.328], [-0.313, -0.192, -3.188], [2.751, 0.728, -0.434], [3.675, 0.856, -1.956], [2.804, 2.272, -1.3]],
 "forces": [[-0.601, 3.184, -0.289], [-0.126, 0.058, -0.105], [0.01, 0.011, 0.035], [0.02, 0.01, -0.018], [-0.017, 0.004, 0.006], [-0.028, -0.014, 0.007], [-0.004, -0.007, 0.003], [-0.001, 0.045, -0.034], [0.005, 0.009, 0.038], [-0.006, -0.015, -0.023], [0.006, 0.005, 0.007], [0.019, 0.024, -0.021], [-0.003, 0.096, 0.001], [0.727, -3.406, 0.38], [-0.006, 0.072, -0.004], [-0.002, -0.01, -0.01], [-0.005, -0.001, 0.0], [-0.003, -0.005, 0.002], [0.001, -0.008, -0.002], [0.032, 0.003, -0.006], [0.0, 0.007, 0.006], [0.006, -0.023, 0.014], [-0.004, -0.011, 0.003], [0.0, -0.014, 0.014], [-0.017, 0.007, -0.001], [-0.003, -0.019, -0.002]]}